# Isomers (computed, isolated molecules, 298.15 K)

## C16H25BN2O4 (±0.3 kcal/mol)

isomer: enthalpy above the lowest of these (kcal/mol)
CCO[C@@]1(NCc2cccc(/C=N/O)c2B(O)O)C[C@@H](CC)C1: 0.0
CCO[C@@]1(NCc2cccc(/C=N\O)c2B(O)O)C[C@H](CC)C1: 1.6
CCO[C@@]1(NCc2cccc(/C=N/O)c2B(O)O)C[C@H](CC)C1: 2.8
CCO[C@@]1(NCc2cccc(/C=N\O)c2B(O)O)C[C@@H](CC)C1: 6.0

## C10H18N2O (±0.2 kcal/mol)

CC(=O)N[C@H]1CNC[C@H]2CCC[C@H]21: 0.0
CC(=O)N[C@H]1CNC[C@@H]2CCC[C@@H]21: 0.4
CC(=O)N[C@H]1CNC[C@H]2CCC[C@@H]21: 1.0
CC(=O)N[C@H]1CNC[C@@H]2CCC[C@H]21: 2.2

## C8H12OS (±0.2 kcal/mol)

C#C[C@H]1CC[C@@H](OC)SC1: 0.0
C#C[C@H]1CC[C@H](OC)SC1: 0.8

## C7H5F5O (±0.2 kcal/mol)

C=C/C=C(/C(=O)C(F)(F)F)C(F)F: 0.0
C=C/C=C(\C(=O)C(F)(F)F)C(F)F: 0.8

## C16H28N2O (±0.3 kcal/mol)

C=CN1CC[C@H]([C@H](C#N)CC)[C@@H]([C@H](C)COCC)C1: 0.0
C=CN1CC[C@H]([C@@H](C#N)CC)[C@H]([C@@H](C)COCC)C1: 2.3
C=CN1CC[C@H]([C@H](C#N)CC)[C@@H]([C@@H](C)COCC)C1: 2.9
C=CN1CC[C@H]([C@H](C#N)CC)[C@H]([C@@H](C)COCC)C1: 3.3

## C4H7NO4 (±0.19 kcal/mol)

O=C(O)C/C(CO)=N/O: 0.0
O=C(O)C/C(CO)=N\O: 0.3

## C12H13N3 (±0.7 kcal/mol)

CCc1cccc(Nc2ccncn2)c1: 0.0
C=Cc1cc2ccc(CN)cc2c(N)n1: 2.0
Nc1cccnc1CNc1ccccc1: 4.5
C[C@H]1Cc2nnc3ccccc3c2CN1: 20.8

## C10H11BF3NO3 (±0.8 kcal/mol)

O=CN(CB(O)O)Cc1ccc(C(F)(F)F)cc1: 0.0
N=C(CB(O)O)OCc1ccc(C(F)(F)F)cc1: 6.3
N=C(Cc1ccc(C(F)(F)F)cc1)OCB(O)O: 10.4